# Reaction enthalpies from bond strengths, computed (gas phase, 298.15 K, bond dissociation enthalpies in kJ/mol, ±2 kJ/mol)

c1cc2c(cn1)SCC2 + CCl (chloromethane) → C (methane) + Clc1cncc2c1CCS2; broken H-C in c1cc2c(cn1)SCC2 472.5, C-Cl in CCl (chloromethane) 349.7; formed H-C in C (methane) 438.0, C-Cl in Clc1cncc2c1CCS2 405.9; ΔH 822.2 - 843.9 = -21.7 kJ/mol

COCC(C)N + Cl (hydrogen chloride) → COCC(C)Cl + N (ammonia); broken C-N in COCC(C)N 367.9, Cl-H in Cl (hydrogen chloride) 431.1; formed C-Cl in COCC(C)Cl 359.1, N-H in N (ammonia) 448.6; ΔH 799.0 - 807.7 = -8.7 kJ/mol

CC(=O)C(=O)CC=O + F (hydrogen fluoride) → O=CCF + CC(=O)C=O; broken C-C in CC(=O)C(=O)CC=O 317.2, F-H in F (hydrogen fluoride) 570.3; formed C-F in O=CCF 428.0, C-H in CC(=O)C=O 370.7; ΔH 887.5 - 798.7 = 88.8 kJ/mol